**Bonds broken and formed (computed, gas phase, 298.15 K, bond dissociation enthalpies in kJ/mol, ±2 kJ/mol)**

N#CCCCCCN + O → N#CCCCC(O)CN + [H][H]
Broken: C-H in N#CCCCCCN 413.9, O-H in O 496.4
Formed: C-O in N#CCCCC(O)CN 416.8, H-H in [H][H] 435.4
ΔH = 910.3 - 852.2 = 58.1 kJ/mol